Computed conformers of NC(=O)c1cnc(C=O)cn1 (gas phase, atoms numbered as in the SMILES, hydrogens last, machine-learned potential, ±0.1 kcal/mol):

{"conformer": "1", "shape": "H12-N1-C2-O3 -180°; N1-C2-C4-C5 180°; N6-C7-C8-O9 180°", "energy_above_the_lowest_kcal_per_mol": 0.00}
{"conformer": "2", "shape": "H12-N1-C2-O3 -180°; N1-C2-C4-C5 -180°; N6-C7-C8-O9 1°", "energy_above_the_lowest_kcal_per_mol": 4.18}